Relaxed molecules, calculated positions (bohr). Atoms in no particular order

21
C8H11NO
H -1.732 -8.223 -2.854
H -0.702 -5.108 -3.022
H -1.259 1.392 -3.007
C -0.520 0.293 -1.440
C -1.970 -1.423 -0.411
C 2.104 0.939 -0.524
H 2.667 -0.433 0.909
O -4.711 -7.454 0.726
N -1.813 -6.432 -2.247
C 3.490 5.407 -0.613
H 0.940 5.951 3.584
H 3.563 7.301 0.153
C 2.214 3.574 0.554
H 3.422 0.791 -2.102
H 1.575 2.791 4.470
C 0.811 3.991 2.978
H -1.179 3.496 2.768
C -3.371 -5.883 -0.287
H 4.500 5.056 -2.355
H -4.652 -2.816 2.134
C -3.377 -3.203 0.585

Bonds of each atom but hydrogen, with their lengths:
C4: H3 2.052, C5 2.471, C6 2.853
C5: C4 2.471, C21 2.478
C6: C4 2.853, H7 2.062, C13 2.849, H14 2.061
O8: C18 2.300
N9: H1 1.893, H2 1.894, C18 2.563
C10: H12 2.044, C13 2.520, H19 2.044
C13: C6 2.849, C10 2.520, C16 2.832
C16: H11 2.056, C13 2.832, H15 2.061, H17 2.061
C18: O8 2.300, N9 2.563, C21 2.818
C21: C5 2.478, C18 2.818, H20 2.043

Double bonds: C4=C5, C5=C21, O8=C18, C10=C13

SMILES: C=C(C)CC=C=CC(N)=O

Atoms in the order of the SMILES: C10, C13, C16, C6, C4, C5, C21, C18, N9, O8

26
C10H13N3
N 0.218 2.748 -7.113
H 0.507 3.500 -0.204
C 2.386 -2.980 4.296
H 1.815 0.255 -3.025
C 1.321 -1.494 6.198
C -1.609 -1.126 -1.368
H 0.175 4.631 -3.059
C -0.632 -1.296 1.292
H 1.924 2.037 -7.595
C -0.718 0.088 5.652
H -1.533 1.231 7.134
C -1.203 0.914 -5.614
H 2.227 -4.029 0.398
H -3.248 1.410 2.784
H -1.174 -1.000 -6.403
H -1.434 -2.966 -2.284
H -0.695 3.149 -8.741
N 3.126 -1.682 10.749
N -0.499 3.338 -1.822
C -0.182 0.840 -2.931
C 2.318 -1.601 8.717
H -3.166 1.540 -5.531
H 3.955 -4.210 4.732
C -1.678 0.176 3.214
H -3.603 -0.602 -1.350
C 1.405 -2.869 1.869

Bonds of each atom but hydrogen, with their lengths:
N1: H9 1.910, C12 2.762, H17 1.909
C3: C5 2.638, H23 2.041, C26 2.620
C5: C3 2.638, C10 2.638, C21 2.711
C6: C8 2.839, H16 2.063, C20 2.889, H25 2.062
C8: C6 2.839, C24 2.637, C26 2.638
C10: C5 2.638, H11 2.041, C24 2.622
C12: N1 2.762, H15 2.070, C20 2.872, H22 2.062
N18: C21 2.188
N19: H2 1.912, H7 1.912, C20 2.751
C20: H4 2.083, C6 2.889, C12 2.872, N19 2.751
C21: C5 2.711, N18 2.188
C24: C8 2.637, C10 2.622, H14 2.043
C26: C3 2.620, C8 2.638, H13 2.046

Triple bond: N18#C21
Aromatic bonds: C3:C5, C3:C26, C5:C10, C8:C24, C8:C26, C10:C24

SMILES: N#Cc1ccc(C[C@H](N)CN)cc1

Atoms in the order of the SMILES: N18, C21, C5, C3, C26, C8, C6, C20, N19, C12, N1, C24, C10

30
C12H14O3S
H 4.484 -0.019 4.378
C 1.312 -2.973 -2.721
H 3.469 -4.399 5.680
H 1.143 -4.798 -1.790
C -0.614 2.621 1.523
H 3.281 3.689 1.831
H -4.323 0.974 1.483
H 1.693 -1.510 -1.322
S -1.686 -2.408 -4.202
C 0.770 -1.647 4.390
C 0.026 2.537 -4.174
C -1.706 -1.328 3.551
H 0.819 -0.087 -7.160
H 2.776 -3.037 -4.162
C -1.371 4.836 -0.117
H -3.113 -2.743 4.000
C -0.735 0.448 -5.924
C -2.108 3.806 -2.666
C 1.497 -3.890 5.972
H 1.245 -3.480 7.975
H 0.221 6.120 -0.335
H -2.417 0.959 -6.990
C 2.546 0.198 3.759
C -2.394 0.774 2.135
O -1.997 -4.362 -6.174
O 2.186 3.247 -3.904
O -4.218 3.849 -3.536
H 0.331 -5.523 5.518
C 1.869 2.301 2.336
H -2.985 5.847 0.656

Bonds of each atom but hydrogen, with their lengths:
C2: H4 2.056, H8 2.060, S9 3.391, H14 2.055
C5: C15 2.858, C24 2.637, C29 2.632
S9: C2 3.391, C17 3.468, O25 2.793
C10: C12 2.634, C19 2.839, C23 2.637
C11: C17 2.829, C18 2.905, O26 2.290
C12: C10 2.634, H16 2.045, C24 2.626
C15: C5 2.858, C18 2.846, H21 2.057, H30 2.055
C17: S9 3.468, C11 2.829, H13 2.056, H22 2.056
C18: C11 2.905, C15 2.846, O27 2.283
C19: H3 2.057, C10 2.839, H20 2.060, H28 2.057
C23: H1 2.046, C10 2.637, C29 2.628
C24: C5 2.637, H7 2.046, C12 2.626
O25: S9 2.793
O26: C11 2.290
O27: C18 2.283
C29: C5 2.632, H6 2.043, C23 2.628

Double bonds: S9=O25, C11=O26, C18=O27
Aromatic bonds: C5:C24, C5:C29, C10:C12, C10:C23, C12:C24, C23:C29

SMILES: Cc1ccc(CC(=O)C(=O)C[S@](C)=O)cc1

Atoms in the order of the SMILES: C19, C10, C12, C24, C5, C15, C18, O27, C11, O26, C17, S9, C2, O25, C29, C23